# Computed vibrations (gas phase, harmonic)

## N#Cc1ccc(C[C@H](C(=O)O)C(F)F)cc1, C11H9F2NO2

Harmonic vibrations (cm^-1): 28, 39, 47, 52, 76, 113, 138, 147, 193, 232, 266, 351, 373, 407, 408, 450, 498, 506, 548, 564, 575, 633, 655, 662, 715, 751, 774, 832, 847, 857, 865, 978, 992, 1010, 1042, 1070, 1094, 1124, 1132, 1150, 1176, 1200, 1212, 1221, 1240, 1279, 1309, 1321, 1348, 1373, 1394, 1423, 1443, 1448, 1497, 1549, 1613, 1662, 1810, 2281, 3062, 3098, 3112, 3122, 3180, 3188, 3210, 3211, 3755
Zero-point energy: 115.7 kcal/mol
Entropy at 298.15 K (vibrations below 60 cm^-1 counted as 60): 513.1 J/(mol K)
Rotational constants (GHz): 1.240, 0.250, 0.232

## N#Cc1ccc(C[C@H](C(=O)O)[N+](=O)[O-])cc1, C10H8N2O4

Harmonic vibrations (cm^-1): 27, 35, 44, 53, 69, 116, 148, 161, 200, 237, 279, 360, 406, 408, 432, 463, 508, 529, 548, 573, 623, 654, 662, 710, 722, 751, 780, 839, 850, 857, 885, 972, 980, 992, 1004, 1042, 1082, 1131, 1173, 1201, 1217, 1221, 1237, 1282, 1311, 1322, 1347, 1365, 1400, 1413, 1446, 1483, 1549, 1613, 1625, 1663, 1832, 2283, 3081, 3110, 3137, 3177, 3191, 3211, 3213, 3770
Zero-point energy: 108.7 kcal/mol
Entropy at 298.15 K (vibrations below 60 cm^-1 counted as 60): 507.6 J/(mol K)
Rotational constants (GHz): 1.413, 0.258, 0.241

## NC(=O)[C@H](CCCO)C(=O)O, C6H11NO4

Harmonic vibrations (cm^-1): 51, 84, 94, 104, 170, 183, 207, 266, 286, 319, 368, 398, 418, 482, 489, 622, 676, 704, 732, 776, 785, 856, 900, 916, 937, 980, 998, 1083, 1104, 1127, 1141, 1200, 1233, 1271, 1285, 1301, 1316, 1338, 1386, 1399, 1450, 1460, 1484, 1496, 1502, 1529, 1644, 1722, 1827, 3023, 3042, 3047, 3073, 3087, 3099, 3126, 3350, 3534, 3696, 3855
Zero-point energy: 114.4 kcal/mol
Entropy at 298.15 K (vibrations below 60 cm^-1 counted as 60): 441.1 J/(mol K)
Rotational constants (GHz): 1.501, 0.814, 0.646

## NC(=O)[C@H](CS)C(=O)O, C4H7NO3S

Harmonic vibrations (cm^-1): 60, 92, 137, 190, 258, 279, 319, 351, 427, 482, 538, 578, 594, 636, 691, 703, 748, 778, 838, 888, 919, 1041, 1101, 1137, 1214, 1236, 1300, 1305, 1346, 1414, 1463, 1474, 1632, 1729, 1827, 2706, 3026, 3079, 3140, 3454, 3534, 3679
Zero-point energy: 74.8 kcal/mol
Entropy at 298.15 K (vibrations below 60 cm^-1 counted as 60): 396.6 J/(mol K)
Rotational constants (GHz): 1.721, 1.268, 0.821

## NC(=O)C[C@H](C(=O)O)c1ccc(F)cc1, C10H10FNO3

Harmonic vibrations (cm^-1): 20, 34, 57, 57, 74, 108, 174, 204, 231, 305, 312, 357, 375, 422, 423, 475, 500, 514, 564, 585, 609, 631, 649, 669, 717, 740, 824, 832, 840, 857, 874, 908, 960, 982, 1014, 1036, 1088, 1111, 1126, 1170, 1180, 1203, 1246, 1247, 1268, 1297, 1322, 1330, 1351, 1416, 1436, 1453, 1460, 1552, 1633, 1644, 1659, 1769, 1805, 3057, 3102, 3116, 3182, 3187, 3216, 3217, 3603, 3739, 3770
Zero-point energy: 119.9 kcal/mol
Entropy at 298.15 K (vibrations below 60 cm^-1 counted as 60): 500.7 J/(mol K)
Rotational constants (GHz): 1.237, 0.305, 0.287

## NC(=O)C[C@H](CF)C(=O)O, C5H8FNO3

Harmonic vibrations (cm^-1): 35, 92, 103, 136, 213, 232, 238, 293, 313, 392, 418, 512, 527, 624, 654, 685, 755, 841, 882, 905, 950, 1015, 1049, 1103, 1137, 1148, 1214, 1235, 1267, 1308, 1356, 1369, 1422, 1450, 1466, 1482, 1519, 1636, 1733, 1817, 3044, 3059, 3090, 3105, 3157, 3365, 3608, 3749
Zero-point energy: 88.2 kcal/mol
Entropy at 298.15 K (vibrations below 60 cm^-1 counted as 60): 415.9 J/(mol K)
Rotational constants (GHz): 1.557, 1.072, 0.680